## Isomers of C5H13ClN2 (computed, gas phase, 298.15 K, ±0.4 kcal/mol)

isomer: enthalpy above the lowest of these (kcal/mol)
CN(C)[C@H](Cl)CCN: 0.0
CN(C)[C@H](N)CCCl: 2.9
CN(C)C[C@H](Cl)CN: 5.0